Calculated bond dissociation enthalpies (gas phase, 298.15 K, ±0.6 kcal/mol):

COC1CCC(=O)C(c2ccccc2)C1

bond	radicals formed	bond dissociation enthalpy (kcal/mol)
C-H	COC1CCC(=O)[C](c2ccccc2)C1 + [H] (hydrogen atom)	84.1
C-O	[CH3] (methyl radical) + [O]C1CCC(=O)C(c2ccccc2)C1	84.7
C-O	C[O] (methoxy radical) + O=C1CC[CH]CC1c1ccccc1	87.1
C-H	COC1C[CH]C(=O)C(c2ccccc2)C1 + [H] (hydrogen atom)	92.2
C-C	COC1C[CH]C(=O)CC1 + [c]1ccccc1 (phenyl radical)	93.3
C-H	[CH2]OC1CCC(=O)C(c2ccccc2)C1 + [H] (hydrogen atom)	95.6
C-H	CO[C]1CCC(=O)C(c2ccccc2)C1 + [H] (hydrogen atom)	96.0
C-H	COC1[CH]C(c2ccccc2)C(=O)CC1 + [H] (hydrogen atom)	98.8
C-H	COC1[CH]CC(=O)C(c2ccccc2)C1 + [H] (hydrogen atom)	99.0
C-H	COC1CCC(=O)C(c2[c]cccc2)C1 + [H] (hydrogen atom)	112.4
C-H	COC1CCC(=O)C(c2c[c]ccc2)C1 + [H] (hydrogen atom)	112.5
C-H	COC1CCC(=O)C(c2cc[c]cc2)C1 + [H] (hydrogen atom)	112.8

COC1CCCCC1=O

bond	radicals formed	bond dissociation enthalpy (kcal/mol)
C-O	C[O] (methoxy radical) + O=C1[CH]CCCC1	77.3
C-O	[CH3] (methyl radical) + [O]C1CCCCC1=O	82.1
C-H	CO[C]1CCCCC1=O + [H] (hydrogen atom)	82.8
C-H	COC1CCC[CH]C1=O + [H] (hydrogen atom)	91.8
C-H	[CH2]OC1CCCCC1=O + [H] (hydrogen atom)	96.5
C-H	COC1CC[CH]CC1=O + [H] (hydrogen atom)	99.0
C-H	COC1C[CH]CCC1=O + [H] (hydrogen atom)	99.6
C-H	COC1[CH]CCCC1=O + [H] (hydrogen atom)	100.0

CS(=O)(=O)C1CC(C(=O)O)CCC1=O

bond	radicals formed	bond dissociation enthalpy (kcal/mol)
C-S	C[S](=O)=O + O=C1[CH]CC(C(=O)O)CC1	62.7
C-S	[CH3] (methyl radical) + O=C(O)C1CCC(=O)C([S](=O)=O)C1	73.7
C-H	CS(=O)(=O)C1CC(C(=O)O)C[CH]C1=O + [H] (hydrogen atom)	91.0
C-C	CS(=O)(=O)C1C[CH]CCC1=O + O=[C]O	91.7
C-H	CS(=O)(=O)C1C[C](C(=O)O)CCC1=O + [H] (hydrogen atom)	92.5
C-H	CS(=O)(=O)[C]1CC(C(=O)O)CCC1=O + [H] (hydrogen atom)	94.1
C-H	CS(=O)(=O)C1[CH]C(C(=O)O)CCC1=O + [H] (hydrogen atom)	98.2
C-H	CS(=O)(=O)C1CC(C(=O)O)[CH]CC1=O + [H] (hydrogen atom)	99.6
C-H	[CH2]S(=O)(=O)C1CC(C(=O)O)CCC1=O + [H] (hydrogen atom)	104.7
C-O	CS(=O)(=O)C1CC([C]=O)CCC1=O + [OH] (hydroxyl radical)	109.7
O-H	CS(=O)(=O)C1CC(C([O])=O)CCC1=O + [H] (hydrogen atom)	110.3

CS(=O)(=O)C1CC(C2CC2)CCC1=O

bond	radicals formed	bond dissociation enthalpy (kcal/mol)
C-S	C[S](=O)=O + O=C1[CH]CC(C2CC2)CC1	61.2
C-S	[CH3] (methyl radical) + O=C1CCC(C2CC2)CC1[S](=O)=O	71.3
C-H	CS(=O)(=O)C1CC(C2CC2)C[CH]C1=O + [H] (hydrogen atom)	90.0
C-H	CS(=O)(=O)[C]1CC(C2CC2)CCC1=O + [H] (hydrogen atom)	92.4
C-H	CS(=O)(=O)C1C[C](C2CC2)CCC1=O + [H] (hydrogen atom)	94.9
C-H	CS(=O)(=O)C1[CH]C(C2CC2)CCC1=O + [H] (hydrogen atom)	96.4
C-C	CS(=O)(=O)C1C[CH]CCC1=O + [CH]1CC1	97.3
C-H	CS(=O)(=O)C1CC(C2CC2)[CH]CC1=O + [H] (hydrogen atom)	98.7
C-H	[CH2]S(=O)(=O)C1CC(C2CC2)CCC1=O + [H] (hydrogen atom)	102.5
C-H	CS(=O)(=O)C1CC([C]2CC2)CCC1=O + [H] (hydrogen atom)	105.6
C-H	CS(=O)(=O)C1CC(C2[CH]C2)CCC1=O + [H] (hydrogen atom)	107.0